Vibrations of CN(C)CN(C=O)C[Si](C)(C)C, C8H20N2OSi, computed (isolated molecules, harmonic)

Frequencies (harmonic, cm-1): 23, 46, 53, 83, 98, 126, 146, 154, 167, 172, 198, 212, 219, 243, 254, 266, 308, 318, 350, 378, 421, 441, 499, 604, 653, 676, 682, 704, 709, 746, 782, 825, 864, 872, 874, 884, 913, 1021, 1042, 1053, 1071, 1123, 1168, 1183, 1235, 1281, 1286, 1291, 1299, 1307, 1312, 1319, 1425, 1426, 1441, 1444, 1452, 1456, 1462, 1468, 1472, 1475, 1476, 1479, 1494, 1498, 1508, 1511, 1520, 1739, 2941, 2941, 2947, 2983, 3023, 3027, 3031, 3039, 3071, 3079, 3089, 3097, 3106, 3107, 3110, 3111, 3114, 3122, 3128, 3136
Zero-point energy: 729 kJ/mol
Entropy at 298.15 K (vibrations below 60 cm^-1 counted as 60): 544.4 J/(mol K)
Rotational constants (GHz): 1.113, 0.494, 0.403